Conformers (calculated, gas phase, atoms numbered as in the SMILES, hydrogens last, ±0.4 kJ/mol):

O=C(O)[C@@H](CCC1CC1)CC(F)(F)F:

| conformer | shape | relative energy (kJ/mol) |
| --- | --- | --- |
| 1 | O1-C2-O3-H15 -1°; O1-C2-C4-C5 -71°; C2-C4-C5-C6 -59°; C4-C5-C6-C7 -61°; C5-C6-C7-C8 -78° | 0.0 |
| 2 | O1-C2-O3-H15 0°; O1-C2-C4-C5 -87°; C2-C4-C5-C6 -167°; C4-C5-C6-C7 179°; C5-C6-C7-C8 82° | 2.7 |
| 3 | O1-C2-O3-H15 -1°; O1-C2-C4-C5 -35°; C2-C4-C5-C6 -65°; C4-C5-C6-C7 -62°; C5-C6-C7-C8 92° | 5.1 |
| 4 | O1-C2-O3-H15 0°; O1-C2-C4-C5 -65°; C2-C4-C5-C6 -59°; C4-C5-C6-C7 180°; C5-C6-C7-C8 -153° | 5.2 |
| 5 | O1-C2-O3-H15 0°; O1-C2-C4-C5 -69°; C2-C4-C5-C6 -61°; C4-C5-C6-C7 -179°; C5-C6-C7-C8 152° | 5.9 |

CC(=O)CC(C)(C)S:

| conformer | shape | relative energy (kJ/mol) |
| --- | --- | --- |
| 1 | C1-C2-C4-C5 -179°; C2-C4-C5-C6 -178°; C4-C5-S8-H20 65° | 0.0 |
| 2 | C1-C2-C4-C5 121°; C2-C4-C5-C6 70°; C4-C5-S8-H20 73° | 3.0 |
| 3 | C1-C2-C4-C5 -177°; C2-C4-C5-C6 -63°; C4-C5-S8-H20 66° | 4.0 |
| 4 | C1-C2-C4-C5 -180°; C2-C4-C5-C6 -63°; C4-C5-S8-H20 180° | 4.9 |
| 5 | C1-C2-C4-C5 106°; C2-C4-C5-C6 58°; C4-C5-S8-H20 176° | 7.1 |

C=CCC(=O)N(C)CC(C)C:

| conformer | shape | relative energy (kJ/mol) |
| --- | --- | --- |
| 1 | C1-C2-C3-C4 127°; C2-C3-C4-O5 88°; C3-C4-N6-C7 -1°; C4-N6-C8-C9 -103°; N6-C8-C9-C10 59° | 0.0 |
| 2 | C1-C2-C3-C4 132°; C2-C3-C4-O5 91°; C3-C4-N6-C7 -175°; C4-N6-C8-C9 120°; N6-C8-C9-C10 180° | 0.8 |
| 3 | C1-C2-C3-C4 3°; C2-C3-C4-O5 -98°; C3-C4-N6-C7 3°; C4-N6-C8-C9 83°; N6-C8-C9-C10 -176° | 1.1 |
| 4 | C1-C2-C3-C4 -131°; C2-C3-C4-O5 -9°; C3-C4-N6-C7 -6°; C4-N6-C8-C9 103°; N6-C8-C9-C10 178° | 1.3 |
| 5 | C1-C2-C3-C4 -127°; C2-C3-C4-O5 -98°; C3-C4-N6-C7 -5°; C4-N6-C8-C9 -81°; N6-C8-C9-C10 -60° | 1.9 |

COc1nc(CO)c[nH]1:

| conformer | shape | relative energy (kJ/mol) |
| --- | --- | --- |
| 1 | C1-O2-C3-N4 -1°; N4-C5-C6-O7 54°; C5-C6-O7-H15 -44° | 0.0 |
| 2 | C1-O2-C3-N4 -1°; N4-C5-C6-O7 -180°; C5-C6-O7-H15 -180° | 7.2 |
| 3 | C1-O2-C3-N4 -178°; N4-C5-C6-O7 -54°; C5-C6-O7-H15 44° | 23.4 |
| 4 | C1-O2-C3-N4 -179°; N4-C5-C6-O7 -180°; C5-C6-O7-H15 178° | 30.7 |

CCOc1c(S(N)(=O)=O)nnn1C:

| conformer | shape | relative energy (kJ/mol) |
| --- | --- | --- |
| 1 | C1-C2-O3-C4 178°; C2-O3-C4-C5 1°; C4-C5-S6-N7 179°; C5-S6-N7-H19 -63° | 0.0 |
| 2 | C1-C2-O3-C4 73°; C2-O3-C4-C5 24°; C4-C5-S6-N7 169°; C5-S6-N7-H19 -66° | 2.0 |

CCN1CC[C@@H](OC)C1:

| conformer | shape | relative energy (kJ/mol) |
| --- | --- | --- |
| 1 | C1-C2-N3-C4 176°; C5-C6-O7-C8 -79° | 0.0 |
| 2 | C1-C2-N3-C4 67°; C5-C6-O7-C8 -77° | 0.2 |
| 3 | C1-C2-N3-C4 175°; C5-C6-O7-C8 -175° | 0.6 |
| 4 | C1-C2-N3-C4 -176°; C5-C6-O7-C8 -71° | 2.1 |
| 5 | C1-C2-N3-C4 -174°; C5-C6-O7-C8 -167° | 2.1 |